Electron affinities of radicals, calculated (isolated molecules, 298.15 K, from a machine-learned potential, ±2 kJ/mol)

radical: anion | electron affinity (kJ/mol)
CC(C[CH]C(N)=O)ON=O: CC(C[CH-]C(N)=O)ON=O | 179.0
CC(C)(S)[CH]C=O: CC(C)(S)[CH-]C=O | 206.4
[CH2]C(=O)c1c(C=O)cccc1N(C)C: [CH2-]C(=O)c1c(C=O)cccc1N(C)C | 232.4
CC(C)([S])CC=O: CC(C)([S-])CC=O | 245.1
CC(CCC([NH])=O)ON=O: CC(CCC([NH-])=O)ON=O | 295.9